## Proton affinities, calculated (gas phase, 298.15 K, ±0.5 kcal/mol)

### C#CCCS(=O)(=O)C=C

ion formed: atom | proton affinity (kcal/mol)
C#CCCS(=O)(=[OH+])C=C: O | 194.8

### CC(=O)NCSCBr

CC(=[OH+])NCSCBr: O | 209.5
CC(=O)NC[SH+]CBr: S | 195.9

### O=C(O)c1cccc(C(=O)OCS)c1

O=C(O)c1cccc(C(=[OH+])OCS)c1: O | 198.5
O=C(OCS)c1cccc(C(O)=[OH+])c1: O | 195.6
O=C(O)c1cccc(C(=O)OC[SH2+])c1: S | 187.1
O=C(O)c1cccc(C(=O)[OH+]CS)c1: O | 179.8

### CC(=O)OOCCCO

CC(=[OH+])OOCCCO: O | 210.9
CC(=O)OOCCC[OH2+]: O | 210.8

### O=C(O)CN=CCCc1ccccc1

O=C(O)C[NH+]=CCCc1ccccc1: N | 227.0

### COc1ccc(C(O)C(O)CF)cc1

COc1ccc(C([OH2+])C(O)CF)cc1: O | 200.3
COc1ccc(C(O)C([OH2+])CF)cc1: O | 198.4
C[OH+]c1ccc(C(O)C(O)CF)cc1: O | 187.5